Bond strengths, calculated (gas phase, 298.15 K, some bonds left out, ±0.6 kcal/mol)

c1cc2cc(NCc3cnc4onnc4c3)ncc2[nH]1

bond: radicals formed; bond dissociation enthalpy (kcal/mol)
C-N: [c]1cc2cc[nH]c2cn1 + [NH]Cc1cnc2onnc2c1; 101.9
C-N: [NH]c1cc2cc[nH]c2cn1 + [CH2]c1cnc2onnc2c1; 66.9
C-C: [CH2]Nc1cc2cc[nH]c2cn1 + [c]1cnc2onnc2c1; 96.2
C-H: [c]1cc2cc(NCc3cnc4onnc4c3)ncc2[nH]1 + [H]; 119.0
C-H: [c]1c[nH]c2cnc(NCc3cnc4onnc4c3)cc12 + [H]; 120.3
C-H: [c]1c(NCc2cnc3onnc3c2)ncc2[nH]ccc12 + [H]; 113.8
N-H: c1cc2cc([N]Cc3cnc4onnc4c3)ncc2[nH]1 + [H]; 88.1
C-H: [CH](Nc1cc2cc[nH]c2cn1)c1cnc2onnc2c1 + [H]; 79.9
C-H: [c]1nc2onnc2cc1CNc1cc2cc[nH]c2cn1 + [H]; 108.0
C-H: [c]1c(CNc2cc3cc[nH]c3cn2)cnc2onnc12 + [H]; 114.7
C-H: [c]1nc(NCc2cnc3onnc3c2)cc2cc[nH]c12 + [H]; 106.6
N-H: C1=Cc2cc(NCc3cnc4onnc4c3)ncc2[N]1 + [H]; 89.2

c1cc2cc(OC3CCCC4COCCC43)ccc2nn1

C-O: [c]1ccc2nnccc2c1 + [O]C1CCCC2COCCC12; 104.5
C-O: [O]c1ccc2nnccc2c1 + [CH]1CCCC2COCCC12; 70.6
C-H: [c]1cc2cc(OC3CCCC4COCCC43)ccc2nn1 + [H]; 110.3
C-H: [c]1cnnc2ccc(OC3CCCC4COCCC43)cc12 + [H]; 111.3
C-H: [c]1c(OC2CCCC3COCCC32)ccc2nnccc12 + [H]; 112.8
C-H: c1cc2cc(O[C]3CCCC4COCCC34)ccc2nn1 + [H]; 97.2
C-H: [CH]1CCC2COCCC2C1Oc1ccc2nnccc2c1 + [H]; 99.4
C-H: [CH]1CC2COCCC2C(Oc2ccc3nnccc3c2)C1 + [H]; 99.0
C-H: [CH]1CCC(Oc2ccc3nnccc3c2)C2CCOCC12 + [H]; 99.7
C-H: c1cc2cc(OC3CCC[C]4COCCC43)ccc2nn1 + [H]; 98.6
C-H: [CH]1OCCC2C1CCCC2Oc1ccc2nnccc2c1 + [H]; 96.2
C-H: [CH]1CC2C(CCCC2Oc2ccc3nnccc3c2)CO1 + [H]; 96.1
C-H: [CH]1COCC2CCCC(Oc3ccc4nnccc4c3)C12 + [H]; 100.9
C-H: c1cc2cc(OC3CCCC4COCC[C]43)ccc2nn1 + [H]; 98.4
C-H: [c]1cc2nnccc2cc1OC1CCCC2COCCC21 + [H]; 113.0
C-H: [c]1cc(OC2CCCC3COCCC32)cc2ccnnc12 + [H]; 115.4

c1cc2cc3[nH]cnc3cc2cn1

C-H: [c]1cc2cc3[nH]cnc3cc2cn1 + [H]; 109.0
C-H: [c]1cncc2cc3nc[nH]c3cc12 + [H]; 113.3
C-H: [c]1c2ccncc2cc2nc[nH]c12 + [H]; 114.4
N-H: C1=Nc2cc3cnccc3cc2[N]1 + [H]; 93.7
C-H: [c]1nc2cc3cnccc3cc2[nH]1 + [H]; 115.5
C-H: [c]1c2cnccc2cc2[nH]cnc12 + [H]; 115.5
C-H: [c]1nccc2cc3[nH]cnc3cc12 + [H]; 105.7

c1cc2cc3cnncc3nc2cn1

C-H: [c]1cc2cc3cnncc3nc2cn1 + [H]; 109.7
C-H: [c]1cncc2nc3cnncc3cc12 + [H]; 113.5
C-H: [c]1c2ccncc2nc2cnncc12 + [H]; 113.7
C-H: [c]1nncc2nc3cnccc3cc12 + [H]; 106.3
C-H: [c]1nncc2cc3ccncc3nc12 + [H]; 108.1
C-H: [c]1nccc2cc3cnncc3nc12 + [H]; 107.7

c1cc2cc3nnncc3cc2nn1

C-H: [c]1cc2cc3nnncc3cc2nn1 + [H]; 111.8
C-H: [c]1cnnc2cc3cnnnc3cc12 + [H]; 112.1
C-H: [c]1c2ccnnc2cc2cnnnc12 + [H]; 116.1
C-H: [c]1c2cnnnc2cc2ccnnc12 + [H]; 116.2

c1cc2cc[nH]c2cn1

C-H: [c]1cc2cc[nH]c2cn1 + [H]; 108.5
C-H: [c]1cncc2[nH]ccc12 + [H]; 113.4
C-H: [c]1c[nH]c2cnccc12 + [H]; 120.1
C-H: [c]1cc2ccncc2[nH]1 + [H]; 119.1
N-H: C1=Cc2ccncc2[N]1 + [H]; 94.8
C-H: [c]1nccc2cc[nH]c12 + [H]; 105.6